Geometry (computed, gas phase, Å, at the energy minimum):

45
C16H28S
H -0.679 3.087 -0.620
C -2.031 0.782 -0.051
H -0.475 -0.159 -2.441
C -0.135 -1.340 2.073
C -0.079 -0.210 -1.422
H -2.110 -1.430 2.902
H 2.182 -2.752 4.006
H -2.945 0.231 -1.917
H 1.929 0.582 -3.359
H -2.142 2.130 -3.030
H -0.716 -3.390 2.293
C 0.643 -1.324 3.389
H -0.463 -1.137 -0.993
C 1.764 2.225 -2.007
H 3.225 0.655 -2.186
H 0.414 -0.741 1.341
H 0.256 3.610 -2.704
H 0.017 -1.765 4.170
H 1.529 -4.223 2.258
H 0.089 1.095 0.259
C 2.146 0.776 -2.304
H 1.913 2.448 -0.945
C -2.170 2.266 -1.948
H -0.310 -2.986 0.629
H 0.092 1.989 -3.324
C -0.033 -2.808 1.666
H -3.928 1.343 -0.976
H 0.914 -0.319 3.715
C -1.550 -0.805 2.203
C 1.863 -2.217 3.114
C -0.595 0.959 -0.583
H 2.706 -1.608 2.789
H -1.551 0.211 2.604
C 0.329 2.558 -2.420
H -2.673 3.214 -1.762
H 1.816 -0.213 -0.425
H 2.451 2.873 -2.554
C 1.448 -0.282 -1.455
S -2.522 -0.797 0.674
C -2.906 1.103 -1.262
C -0.735 2.284 -1.361
C 1.424 -3.176 1.977
H -2.197 1.546 0.715
H 2.044 -3.020 1.094
H 1.750 -1.267 -1.820

Structure: C1CC[C@H]2CC[C@@H](SCC3CCCC3)[C@H]2CC1